Calculated positions (nm) and forces (kJ/mol/nm, ±9), distorted molecules. Atoms in the order of the SMILES, hydrogens last

Cc1ccc(C[C@@H](C(=O)O)[S@@](C)=O)cc1

Energy above the relaxed shape: 734.3 kJ/mol

atom  x (nm)   y (nm)   z (nm)   Fx (kJ/mol/nm)  Fy (kJ/mol/nm)  Fz (kJ/mol/nm)
C1    0.3693   0.2638   0.1575   -2586           -2878           4
C2    0.2563   0.1459   0.1333   -769            3523            970
C3    0.2708   0.0548   0.0379   -7485           -1094           3687
C4    0.1569   -0.0394  0.0248   3845            -23             -2808
C5    0.0442   -0.0165  0.0866   -3063           -2211           1220
C6    -0.0837  -0.1158  0.0628   6517            -724            313
C7    -0.1562  -0.0658  -0.0476  -4136           64              -1745
C8    -0.0948  -0.0477  -0.1892  599             54              1799
O9    -0.0756  0.0643   -0.2305  -183            -1222           -345
O10   -0.0548  -0.1622  -0.2459  4156            7685            -3994
S11   -0.3000  -0.1932  -0.0660  -1439           5062            360
C12   -0.3839  -0.1041  -0.2062  -293            -7609           -1335
O13   -0.2228  -0.2875  -0.1355  1657            -6011           -1869
C14   0.0341   0.0875   0.1885   -20032          -15959          -4190
C15   0.1196   0.1575   0.1975   20523           19190           4948
H16   0.3323   0.3162   0.2444   208             546             -19
H17   0.3768   0.3234   0.0664   275             -88             416
H18   0.4544   0.2035   0.1863   630             514             -250
H19   0.3550   0.0433   -0.0012  6521            -1196           -3718
H20   0.1726   -0.1204  -0.0503  -493            560             689
H21   -0.0397  -0.2174  0.0360   -448            1073            497
H22   -0.1224  -0.1217  0.1593   -1642           -108            1146
H23   -0.2129  0.0185   -0.0204  -204            1669            43
H24   -0.0920  -0.2329  -0.2140  -3508           -5933           3167
H25   -0.4158  -0.0180  -0.1833  -2042           6493            1860
H26   -0.3174  -0.1036  -0.2922  28              -126            112
H27   -0.4820  -0.1669  -0.2308  2128            993             361
H28   -0.0735  0.0875   0.2205   1259            729             560
H29   0.1163   0.2636   0.2718   -21             -2974           -1877

COO[C@@H]1C[C@@H](C#N)CO1

Energy above the relaxed shape: 697.0 kJ/mol

atom  x (nm)   y (nm)   z (nm)   Fx (kJ/mol/nm)  Fy (kJ/mol/nm)  Fz (kJ/mol/nm)
C1    0.0551   -0.1135  0.2524   3858            -2798           -3600
O2    0.1082   -0.0734  0.1231   2435            6869            7234
O3    0.1067   -0.1589  0.0297   -1783           -4060           -3794
C4    0.0214   -0.0977  -0.0622  5299            -7053           -8235
C5    0.0809   0.0227   -0.1373  -3421           -690            6713
C6    -0.0300  0.1120   -0.0433  9647            8818            -3961
C7    -0.0272  0.2318   -0.1544  -2694           6218            1732
N8    -0.0510  0.3498   -0.1891  1643            -6635           1250
C9    -0.1411  0.0391   -0.0520  -10980          1420            663
O10   -0.1064  -0.0860  -0.0400  -622            -4443           1862
H11   0.0659   -0.0455  0.3210   887             4457            2896
H12   0.1116   -0.1948  0.2907   -94             -1351           -42
H13   -0.0379  -0.1217  0.2278   -5652           -1631           -325
H14   0.0442   -0.1946  -0.1527  -1105           2103            2078
H15   0.0591   0.0374   -0.2341  -1035           -147            -3171
H16   0.1801   0.0375   -0.1158  2095            503             702
H17   0.0256   0.1533   0.0544   -1785           -1180           -2130
H18   -0.2115  0.0695   0.0425   1075            -673            -2076
H19   -0.2181  0.0491   -0.1498  2232            276             2204

N[C@@H]1C[C@@H]1/C=C\[C@@H]1CO1

Energy above the relaxed shape: 243.0 kJ/mol

atom  x (nm)   y (nm)   z (nm)   Fx (kJ/mol/nm)  Fy (kJ/mol/nm)  Fz (kJ/mol/nm)
N1    0.2023   0.1696   0.1477   2               62              -48
C2    0.1408   0.1857   0.0189   30              -234            387
C3    -0.0010  0.2326   0.0177   -96             -179            171
C4    0.0306   0.0889   -0.0188  450             1739            -3861
C5    -0.0120  -0.0252  0.0426   3362            6559            10815
C6    -0.0583  -0.1378  0.0407   -3139           -7170           -3058
C7    -0.0883  -0.1840  -0.0957  -634            -1285           -310
C8    -0.1950  -0.2816  -0.1199  21              41              -125
O9    -0.0584  -0.3222  -0.1227  4               -68             -113
H10   0.2794   0.1043   0.1429   -11             -3              -2
H11   0.2389   0.2579   0.1808   -18             -1              7
H12   0.2027   0.2183   -0.0639  -16             -98             -43
H13   -0.0466  0.2480   0.1144   32              -47             31
H14   -0.0336  0.2988   -0.0610  -24             -56             -25
H15   0.0254   0.0661   -0.1242  347             882             -739
H16   0.0094   0.0027   0.1788   -495            -542            -3278
H17   -0.0810  -0.2092  0.1191   206             415             164
H18   -0.0626  -0.1181  -0.1777  14              35              10
H19   -0.2519  -0.3185  -0.0355  -21             -5              11
H20   -0.2454  -0.2827  -0.2157  -11             -44             3